Proton affinities (calculated, isolated molecules, 298.15 K, ±0.02 eV)

**C#CCCC(C)OC**

ion formed: atom | proton affinity (eV)
- C#CCCC(C)[OH+]C: O | 8.917

**C=Cc1nc2ccc(S(C)(=O)=O)cc2[nH]1**

- C=Cc1[nH]c2cc(S(C)(=O)=O)ccc2[nH+]1: N | 9.686
- C=Cc1nc2ccc(S(C)(=O)=[OH+])cc2[nH]1: O | 8.805

**CC(C)(C)C1NC1C1CO1**

- CC(C)(C)C1[NH2+]C1C1CO1: N | 9.807